Calculated bond dissociation enthalpy by substituent (gas phase, 298.15 K, ±0.5 kcal/mol)

substituent	molecule	product	bond dissociation enthalpy (kcal/mol)
ethynyl	C#CCSSCF	C#C[CH]SSCF + [H]	85.4
methoxycarbonyl	COC(=O)CSSCF	COC(=O)[CH]SSCF + [H]	88.7
hydroxy	OCSSCF	O[CH]SSCF + [H]	89.8
carbamoyl	NC(=O)CSSCF	NC(=O)[CH]SSCF + [H]	91.4
methoxymethyl	COCCSSCF	COC[CH]SSCF + [H]	95.7
H	CSSCF	[CH2]SSCF + [H]	96.2